Calculated bonds broken and formed (gas phase, 298.15 K, bond dissociation enthalpies in kJ/mol, ±3 kJ/mol)

S=C(Cc1ccncc1)c1ccncc1 + hydrogen, [H][H] → S=CCc1ccncc1 + pyridine, c1ccncc1
Broken: C-C in S=C(Cc1ccncc1)c1ccncc1 411, H-H in hydrogen, [H][H] 435
Formed: C-H in S=CCc1ccncc1 387, C-H in pyridine, c1ccncc1 468
ΔH = 846 - 855 = -9 kJ/mol